# Isomers (calculated, gas phase, 298.15 K, ±0.2 kcal/mol)

## C4H4FNS

isomer          enthalpy above the lowest of these (kcal/mol)
Cc1csc(F)n1     0.0
Cc1cnc(F)s1     1.7
FCc1cncs1       6.3
Fc1ccc(S)[nH]1  7.9
Nc1ccc(F)s1     12.1
N#CCC(=S)CF     21.5

## C8H9NO

isomer              enthalpy above the lowest of these (kcal/mol)
N#CC/C=C/C=C/C=C/O  0.0
N#CC/C=C/C=C/C=C\O  0.3
N#CC/C=C/C=C\C=C\O  0.8
N#CC/C=C/C=C\C=C/O  1.5

## C12H24NO4PS

isomer                                         enthalpy above the lowest of these (kcal/mol)
C[P@@](CNS(=O)(=O)[C@@H]1CCCOC1)[C@H]1CCCOC1   0.0
C[P@@](CNS(=O)(=O)[C@H]1CCCOC1)[C@@H]1CCCOC1   0.3
C[P@@](CNS(=O)(=O)[C@H]1CCCOC1)[C@H]1CCCOC1    3.9
C[P@@](CNS(=O)(=O)[C@@H]1CCCOC1)[C@@H]1CCCOC1  5.2

## C6H7ClO2

isomer               enthalpy above the lowest of these (kcal/mol)
C=C/C=C(\Cl)C(=O)CO  0.0
C=C/C=C(/Cl)C(=O)CO  2.5

## C7H12O4

isomer             enthalpy above the lowest of these (kcal/mol)
COCCO/C=C\CC(=O)O  0.0
COCCO/C=C/CC(=O)O  0.3

## C10H16OS

isomer                            enthalpy above the lowest of these (kcal/mol)
C1CC[C@@]23CCS[C@@H]2CO[C@H]3C1   0.0
C1CC[C@@]23CCS[C@@H]2CO[C@@H]3C1  2.2
C1CC[C@@]23CCS[C@H]2CO[C@H]3C1    9.7
C1CC[C@@]23CCS[C@H]2CO[C@@H]3C1   35.3